## Conformers (calculated, gas phase, atoms numbered as in the SMILES, hydrogens last, machine-learned potential, ±0.1 kcal/mol)

### CS(=O)(=O)[C@@H]1CCCC[C@@H]1Cc1ccccc1

conformer,shape,ΔE (kcal/mol)
1,C1-S2-C5-C6 -74°; C9-C10-C11-C12 62°; C10-C11-C12-C13 -107°; S2 on C5 equatorial; C11 on C10 axial,0.00
2,C1-S2-C5-C6 176°; C9-C10-C11-C12 59°; C10-C11-C12-C13 70°; S2 on C5 equatorial; C11 on C10 axial,0.96
3,C1-S2-C5-C6 42°; C9-C10-C11-C12 59°; C10-C11-C12-C13 71°; S2 on C5 equatorial; C11 on C10 axial,1.11
4,C1-S2-C5-C6 -144°; C9-C10-C11-C12 172°; C10-C11-C12-C13 154°; S2 on C5 axial; C11 on C10 equatorial,1.86
5,C1-S2-C5-C6 -47°; C9-C10-C11-C12 65°; C10-C11-C12-C13 -108°; S2 on C5 axial; C11 on C10 equatorial,2.03

### CS(=O)(=O)[C@@H]1CCCC[C@H]1Cc1ccccc1

conformer,shape,ΔE (kcal/mol)
1,C1-S2-C5-C6 -48°; C9-C10-C11-C12 60°; C10-C11-C12-C13 90°; S2 on C5 equatorial; C11 on C10 equatorial,0.00
2,C1-S2-C5-C6 -41°; C9-C10-C11-C12 -62°; C10-C11-C12-C13 108°; S2 on C5 equatorial; C11 on C10 equatorial,0.28
3,C1-S2-C5-C6 -68°; C9-C10-C11-C12 -178°; C10-C11-C12-C13 61°; S2 on C5 axial; C11 on C10 axial,0.64
4,C1-S2-C5-C6 78°; C9-C10-C11-C12 -58°; C10-C11-C12-C13 111°; S2 on C5 equatorial; C11 on C10 equatorial,0.77
5,C1-S2-C5-C6 -146°; C9-C10-C11-C12 -60°; C10-C11-C12-C13 -72°; S2 on C5 equatorial; C11 on C10 equatorial,0.81

### CS(=O)(=O)[C@@H]1CCCC[C@@H]1F

conformer,shape,ΔE (kcal/mol)
1,C1-S2-C5-C6 57°; S2 on C5 equatorial; F11 on C10 axial,0.00
2,C1-S2-C5-C6 -164°; S2 on C5 axial; F11 on C10 equatorial,1.95
3,C1-S2-C5-C6 -76°; S2 on C5 equatorial; F11 on C10 axial,3.02
4,C1-S2-C5-C6 66°,5.42
5,C1-S2-C5-C6 -48°; S2 on C5 axial; F11 on C10 equatorial,6.66